**Tautomeric equilibria (calculated, gas phase, 298.15 K, from a machine-learned potential, ±0.5 kcal/mol)**

tautomer A: tautomer B; ΔH (A to B) (kcal/mol); ΔG (A to B) (kcal/mol)
- CC(=O)NCC(=O)C[N+](=O)[O-]: C=C(O)NC=C(O)C[N+](=O)[O-]; 29.1; 29.5
- CC(=O)NCC(=O)C[N+](=O)[O-]: C=C(O)NCC(=O)C=[N+]([O-])O; 34.3; 35.3
- CC(=O)NCC(=O)C[N+](=O)[O-]: CC(O)=NC=C(O)C[N+](=O)[O-]; 15.1; 15.1
- CC(=O)NCC(=O)C[N+](=O)[O-]: C=C(O)NCC(O)=C[N+](=O)[O-]; 26.7; 28.1